# Bond lengths and angles (calculated, gas phase, atoms numbered as in the SMILES, hydrogens last)

## N#CC[C@@H]1CCC=C[C@@H]1C(F)F

bond: length (Å)
N1#C2: 1.156
C2-C3: 1.463
C3-C4: 1.539
C4-C5: 1.530
C5-C6: 1.526
C6-C7: 1.499
C7=C8: 1.334
C8-C9: 1.507
C9-C10: 1.513
C10-F11: 1.362
C10-F12: 1.360
C9-C4: 1.535
C3-H13: 1.087
C3-H14: 1.090
C4-H15: 1.090
C5-H16: 1.092
C5-H17: 1.089
C6-H18: 1.094
C6-H19: 1.091
C7-H20: 1.083
C8-H21: 1.084
C9-H22: 1.096
C10-H23: 1.090

angle: value (degrees)
N1-C2-C3: 178.6
C2-C3-C4: 111.4
C3-C4-C5: 111.8
C3-C4-C9: 112.4
C5-C4-C9: 107.6
C4-C5-C6: 111.7
C5-C6-C7: 111.9
C6-C7-C8: 123.3
C7-C8-C9: 122.9
C8-C9-C10: 110.0
C8-C9-C4: 112.0
C10-C9-C4: 115.0
C9-C10-F11: 111.8
C9-C10-F12: 110.4

## N#CC[C@@H]1CCC=C[C@@H]1C=O

bond: length (Å)
N1#C2: 1.157
C2-C3: 1.463
C3-C4: 1.534
C4-C5: 1.526
C5-C6: 1.525
C6-C7: 1.500
C7=C8: 1.334
C8-C9: 1.511
C9-C10: 1.515
C10=O11: 1.207
C9-C4: 1.529
C3-H12: 1.090
C3-H13: 1.088
C4-H14: 1.095
C5-H15: 1.092
C5-H16: 1.091
C6-H17: 1.094
C6-H18: 1.091
C7-H19: 1.083
C8-H20: 1.083
C9-H21: 1.096
C10-H22: 1.105

angle: value (degrees)
N1-C2-C3: 176.9
C2-C3-C4: 111.5
C3-C4-C5: 111.1
C3-C4-C9: 113.6
C5-C4-C9: 110.6
C4-C5-C6: 110.4
C5-C6-C7: 112.2
C6-C7-C8: 123.8
C7-C8-C9: 122.9
C8-C9-C10: 106.8
C8-C9-C4: 111.0
C10-C9-C4: 115.7
C9-C10-O11: 125.6

## N#CC[C@@H]1CCC=C[C@H]1CN

bond: length (Å)
N1#C2: 1.157
C2-C3: 1.464
C3-C4: 1.532
C4-C5: 1.525
C5-C6: 1.524
C6-C7: 1.500
C7=C8: 1.334
C8-C9: 1.507
C9-C10: 1.528
C10-N11: 1.461
C9-C4: 1.530
C3-H12: 1.089
C3-H13: 1.090
C4-H14: 1.092
C5-H15: 1.092
C5-H16: 1.093
C6-H17: 1.091
C6-H18: 1.094
C7-H19: 1.083
C8-H20: 1.085
C9-H21: 1.097
C10-H22: 1.091
C10-H23: 1.097
N11-H24: 1.011
N11-H25: 1.013

angle: value (degrees)
N1-C2-C3: 178.3
C2-C3-C4: 112.4
C3-C4-C5: 112.1
C3-C4-C9: 112.4
C5-C4-C9: 109.6
C4-C5-C6: 110.5
C5-C6-C7: 111.5
C6-C7-C8: 123.1
C7-C8-C9: 124.1
C8-C9-C10: 110.3
C8-C9-C4: 110.1
C10-C9-C4: 113.4
C9-C10-N11: 111.0

## N#CC[C@@H]1CCC=C[C@H]1CO

bond: length (Å)
N1#C2: 1.156
C2-C3: 1.464
C3-C4: 1.534
C4-C5: 1.525
C5-C6: 1.523
C6-C7: 1.500
C7=C8: 1.334
C8-C9: 1.506
C9-C10: 1.528
C10-O11: 1.418
C9-C4: 1.531
C3-H12: 1.089
C3-H13: 1.090
C4-H14: 1.093
C5-H15: 1.093
C5-H16: 1.092
C6-H17: 1.091
C6-H18: 1.094
C7-H19: 1.083
C8-H20: 1.086
C9-H21: 1.098
C10-H22: 1.094
C10-H23: 1.089
O11-H24: 0.961

angle: value (degrees)
N1-C2-C3: 178.1
C2-C3-C4: 112.2
C3-C4-C5: 111.4
C3-C4-C9: 112.3
C5-C4-C9: 110.4
C4-C5-C6: 110.8
C5-C6-C7: 111.2
C6-C7-C8: 122.9
C7-C8-C9: 124.4
C8-C9-C10: 109.1
C8-C9-C4: 111.1
C10-C9-C4: 112.4
C9-C10-O11: 112.7

## N#CC[C@@H]1CCC=C[C@@H]1OC(F)(F)F

bond: length (Å)
N1#C2: 1.156
C2-C3: 1.462
C3-C4: 1.531
C4-C5: 1.523
C5-C6: 1.523
C6-C7: 1.499
C7=C8: 1.334
C8-C9: 1.498
C9-O10: 1.462
O10-C11: 1.334
C11-F12: 1.344
C11-F13: 1.339
C11-F14: 1.320
C9-C4: 1.522
C3-H15: 1.091
C3-H16: 1.089
C4-H17: 1.094
C5-H18: 1.093
C5-H19: 1.090
C6-H20: 1.094
C6-H21: 1.091
C7-H22: 1.083
C8-H23: 1.081
C9-H24: 1.091

angle: value (degrees)
N1-C2-C3: 178.0
C2-C3-C4: 111.0
C3-C4-C5: 112.7
C3-C4-C9: 110.9
C5-C4-C9: 110.1
C4-C5-C6: 110.0
C5-C6-C7: 111.8
C6-C7-C8: 123.8
C7-C8-C9: 122.4
C8-C9-O10: 109.2
C8-C9-C4: 112.3
O10-C9-C4: 107.6
C9-O10-C11: 115.4
O10-C11-F12: 112.5

## N#CC[C@@H]1CCC=C[C@H]1OC(F)(F)F

bond: length (Å)
N1#C2: 1.156
C2-C3: 1.464
C3-C4: 1.532
C4-C5: 1.525
C5-C6: 1.524
C6-C7: 1.499
C7=C8: 1.333
C8-C9: 1.498
C9-O10: 1.455
O10-C11: 1.336
C11-F12: 1.340
C11-F13: 1.321
C11-F14: 1.339
C9-C4: 1.519
C3-H15: 1.089
C3-H16: 1.090
C4-H17: 1.093
C5-H18: 1.091
C5-H19: 1.093
C6-H20: 1.091
C6-H21: 1.094
C7-H22: 1.083
C8-H23: 1.081
C9-H24: 1.093

angle: value (degrees)
N1-C2-C3: 177.6
C2-C3-C4: 111.8
C3-C4-C5: 112.6
C3-C4-C9: 111.6
C5-C4-C9: 109.1
C4-C5-C6: 110.9
C5-C6-C7: 111.6
C6-C7-C8: 123.4
C7-C8-C9: 122.8
C8-C9-O10: 108.9
C8-C9-C4: 112.3
O10-C9-C4: 106.8
C9-O10-C11: 115.6
O10-C11-F12: 112.4